# Conformers of C=CCC(=O)/C=C/C[N+](=O)[O-] (calculated, isolated molecules, atoms numbered as in the SMILES, hydrogens last, from a machine-learned potential, ±0.1 kcal/mol)

{"conformer": "1", "shape": "C1-C2-C3-C4 -126°; C2-C3-C4-O5 -97°; C3-C4-C6-C7 -3°; C6-C7-C8-N9 -125°; C7-C8-N9-O10 -49°", "relative_energy_kcal_per_mol": 0.00}
{"conformer": "2", "shape": "C1-C2-C3-C4 123°; C2-C3-C4-O5 99°; C3-C4-C6-C7 -3°; C6-C7-C8-N9 -127°; C7-C8-N9-O10 -56°", "relative_energy_kcal_per_mol": 0.10}
{"conformer": "3", "shape": "C1-C2-C3-C4 113°; C2-C3-C4-O5 112°; C3-C4-C6-C7 -178°; C6-C7-C8-N9 2°; C7-C8-N9-O10 -85°", "relative_energy_kcal_per_mol": 0.10}
{"conformer": "4", "shape": "C1-C2-C3-C4 -127°; C2-C3-C4-O5 -6°; C3-C4-C6-C7 2°; C6-C7-C8-N9 125°; C7-C8-N9-O10 -134°", "relative_energy_kcal_per_mol": 0.13}
{"conformer": "5", "shape": "C1-C2-C3-C4 -128°; C2-C3-C4-O5 -2°; C3-C4-C6-C7 -1°; C6-C7-C8-N9 -126°; C7-C8-N9-O10 -49°", "relative_energy_kcal_per_mol": 0.16}